## Effects of one substituent (computed, gas phase, 298.15 K, ±0.5 kcal/mol)

### Deprotonation enthalpy

substituent	molecule	product	deprotonation enthalpy (kcal/mol)
nitro	CCc1cccc(OC[N+](=O)[O-])c1	CCc1cccc(O[CH-][N+](=O)[O-])c1	349.7
formyl	CCc1cccc(OCC=O)c1	CCc1cccc(O[CH-]C=O)c1	354.4
methylsulfonyl	CCc1cccc(OCS(C)(=O)=O)c1	CCc1cccc(O[CH-]S(C)(=O)=O)c1	359.8
carboxy	CCc1cccc(OCC(=O)O)c1	CCc1cccc(O[CH-]C(=O)O)c1	360.0
acetyl	CCc1cccc(OCC(C)=O)c1	CCc1cccc(O[CH-]C(C)=O)c1	361.1
cyano	CCc1cccc(OCC#N)c1	CCc1cccc(O[CH-]C#N)c1	363.9
methoxycarbonyl	CCc1cccc(OCC(=O)OC)c1	CCc1cccc(O[CH-]C(=O)OC)c1	364.1
carbamoyl	CCc1cccc(OCC(N)=O)c1	CCc1cccc(O[CH-]C(N)=O)c1	369.4

### Proton affinity

substituent	molecule	product	proton affinity (kcal/mol)
trifluoromethyl	CCc1cccnc1C(F)(F)F	CCc1ccc[nH+]c1C(F)(F)F	217.7
hydroxy	CCc1cccnc1O	CCc1ccc[nH+]c1O	222.1
cyanomethyl	CCc1cccnc1CC#N	CCc1ccc[nH+]c1CC#N	222.3
phosphono	CCc1cccnc1P(=O)(O)O	CCc1ccc[nH+]c1P(=O)(O)O	224.8
H	3-ethylpyridine (CCc1cccnc1)	CCc1ccc[nH+]c1	226.3
acetoxy	CCc1cccnc1OC(C)=O	CCc1ccc[nH+]c1OC(C)=O	227.6
methylperoxy	CCc1cccnc1OOC	CCc1ccc[nH+]c1OOC	229.0
methoxycarbonyl	CCc1cccnc1C(=O)OC	CCc1ccc[nH+]c1C(=O)OC	229.2
cyclopropyl	CCc1cccnc1C1CC1	CCc1ccc[nH+]c1C1CC1	230.4
propynyl	CC#Cc1ncccc1CC	CC#Cc1[nH+]cccc1CC	231.5
ethyl	CCc1cccnc1CC	CCc1ccc[nH+]c1CC	231.8
isopropyl	CCc1cccnc1C(C)C	CCc1ccc[nH+]c1C(C)C	232.1
4-aminophenyl	CCc1cccnc1-c1ccc(N)cc1	CCc1ccc[nH+]c1-c1ccc(N)cc1	237.7

substituent	molecule	product	proton affinity (kcal/mol)
cyano	N#CN1CCN(Cc2ccccc2)CC1	N#CN1CC[NH+](Cc2ccccc2)CC1	222.6
nitro	O=[N+]([O-])N1CCN(Cc2ccccc2)CC1	O=[N+]([O-])N1CC[NH+](Cc2ccccc2)CC1	222.9
formyl	O=CN1CCN(Cc2ccccc2)CC1	O=CN1CC[NH+](Cc2ccccc2)CC1	226.0
trifluoromethyl	FC(F)(F)N1CCN(Cc2ccccc2)CC1	FC(F)(F)N1CC[NH+](Cc2ccccc2)CC1	226.5
fluoro	FN1CCN(Cc2ccccc2)CC1	FN1CC[NH+](Cc2ccccc2)CC1	226.8
chloro	ClN1CCN(Cc2ccccc2)CC1	ClN1CC[NH+](Cc2ccccc2)CC1	227.8
carboxy	O=C(O)N1CCN(Cc2ccccc2)CC1	O=C(O)N1CC[NH+](Cc2ccccc2)CC1	228.1
bromo	BrN1CCN(Cc2ccccc2)CC1	BrN1CC[NH+](Cc2ccccc2)CC1	228.4
acetyl	CC(=O)N1CCN(Cc2ccccc2)CC1	CC(=O)N1CC[NH+](Cc2ccccc2)CC1	228.6
ethynyl	C#CN1CCN(Cc2ccccc2)CC1	C#CN1CC[NH+](Cc2ccccc2)CC1	229.3
methoxycarbonyl	COC(=O)N1CCN(Cc2ccccc2)CC1	COC(=O)N1CC[NH+](Cc2ccccc2)CC1	230.1
mercapto	SN1CCN(Cc2ccccc2)CC1	SN1CC[NH+](Cc2ccccc2)CC1	230.2
acetoxy	CC(=O)ON1CCN(Cc2ccccc2)CC1	CC(=O)ON1CC[NH+](Cc2ccccc2)CC1	230.5
carbamoyl	NC(=O)N1CCN(Cc2ccccc2)CC1	NC(=O)N1CC[NH+](Cc2ccccc2)CC1	231.1
vinyl	C=CN1CCN(Cc2ccccc2)CC1	C=CN1CC[NH+](Cc2ccccc2)CC1	231.5
hydroxy	ON1CCN(Cc2ccccc2)CC1	ON1CC[NH+](Cc2ccccc2)CC1	232.1
amino	NN1CCN(Cc2ccccc2)CC1	NN1CC[NH+](Cc2ccccc2)CC1	232.6
methoxy	CON1CCN(Cc2ccccc2)CC1	CON1CC[NH+](Cc2ccccc2)CC1	232.9
methylthio	CSN1CCN(Cc2ccccc2)CC1	CSN1CC[NH+](Cc2ccccc2)CC1	233.0
acetamido	CC(=O)NN1CCN(Cc2ccccc2)CC1	CC(=O)NN1CC[NH+](Cc2ccccc2)CC1	233.7
methyl	CN1CCN(Cc2ccccc2)CC1	CN1CC[NH+](Cc2ccccc2)CC1	234.3
H	c1ccc(CN2CCNCC2)cc1	c1ccc(C[NH+]2CCNCC2)cc1	234.4
dimethylamino	CN(C)N1CCN(Cc2ccccc2)CC1	CN(C)N1CC[NH+](Cc2ccccc2)CC1	234.6
cyclopropyl	c1ccc(CN2CCN(C3CC3)CC2)cc1	c1ccc(C[NH+]2CCN(C3CC3)CC2)cc1	234.9
ethyl	CCN1CCN(Cc2ccccc2)CC1	CCN1CC[NH+](Cc2ccccc2)CC1	234.9
hydroxymethyl	OCN1CCN(Cc2ccccc2)CC1	OCN1CC[NH+](Cc2ccccc2)CC1	235.0
aminomethyl	NCN1CCN(Cc2ccccc2)CC1	NCN1CC[NH+](Cc2ccccc2)CC1	236.3
tert-butyl	CC(C)(C)N1CCN(Cc2ccccc2)CC1	CC(C)(C)N1CC[NH+](Cc2ccccc2)CC1	236.6
isopropyl	CC(C)N1CCN(Cc2ccccc2)CC1	CC(C)N1CC[NH+](Cc2ccccc2)CC1	240.4